# Proton affinities (computed, gas phase, 298.15 K, ±0.5 kcal/mol)

## NCc1ccc(CO)s1

{"ion_formed": "[NH3+]Cc1ccc(CO)s1", "atom": "N", "proton_affinity_kcal_per_mol": 220.3}

## CCOc1nnon1

{"ion_formed": "CCOc1nno[nH+]1", "atom": "N", "proton_affinity_kcal_per_mol": 185.0}
{"ion_formed": "CCOc1non[nH+]1", "atom": "N", "proton_affinity_kcal_per_mol": 184.5}
{"ion_formed": "CCOc1n[nH+]on1", "atom": "N", "proton_affinity_kcal_per_mol": 174.1}
{"ion_formed": "CC[OH+]c1nnon1", "atom": "O", "proton_affinity_kcal_per_mol": 160.3}